**Conformers (calculated, gas phase, atoms numbered as in the SMILES, hydrogens last, machine-learned potential, ±0.1 kcal/mol)**

C#C/C=C/[C@H](C=O)CC#C:

| conformer | shape | ΔE (kcal/mol) |
| --- | --- | --- |
| 1 | C3-C4-C5-C6 -112°; C4-C5-C6-O7 -119°; C4-C5-C8-C9 -65° | 0.00 |
| 2 | C3-C4-C5-C6 25°; C4-C5-C6-O7 -121°; C4-C5-C8-C9 -60° | 0.63 |
| 3 | C3-C4-C5-C6 -105°; C4-C5-C6-O7 -138°; C4-C5-C8-C9 54° | 0.78 |
| 4 | C3-C4-C5-C6 -130°; C4-C5-C6-O7 -11°; C4-C5-C8-C9 -178° | 1.37 |
| 5 | C3-C4-C5-C6 33°; C4-C5-C6-O7 -140°; C4-C5-C8-C9 58° | 1.80 |

C#C/C=C\[C@H](C=O)CC#C:

| conformer | shape | ΔE (kcal/mol) |
| --- | --- | --- |
| 1 | C3-C4-C5-C6 -88°; C4-C5-C6-O7 -122°; C4-C5-C8-C9 -62° | 0.00 |
| 2 | C3-C4-C5-C6 -88°; C4-C5-C6-O7 -136°; C4-C5-C8-C9 53° | 0.49 |
| 3 | C3-C4-C5-C6 -156°; C4-C5-C6-O7 -4°; C4-C5-C8-C9 -176° | 0.86 |
| 4 | C3-C4-C5-C6 -151°; C4-C5-C6-O7 7°; C4-C5-C8-C9 62° | 1.00 |
| 5 | C3-C4-C5-C6 47°; C4-C5-C6-O7 -148°; C4-C5-C8-C9 -61° | 1.19 |

O=C(N[C@H]1CCc2n[nH]cc2[C@H]1S)c1ccnnc1:

| conformer | shape | ΔE (kcal/mol) |
| --- | --- | --- |
| 1 | O1-C2-N3-C4 3°; C2-N3-C4-C5 81°; C11-C12-S13-H29 47°; O1-C2-C14-C15 -15° | 0.00 |
| 2 | O1-C2-N3-C4 -6°; C2-N3-C4-C5 158°; C11-C12-S13-H29 36°; O1-C2-C14-C15 19° | 0.80 |
| 3 | O1-C2-N3-C4 -2°; C2-N3-C4-C5 160°; C11-C12-S13-H29 -166°; O1-C2-C14-C15 -17° | 0.83 |
| 4 | O1-C2-N3-C4 -6°; C2-N3-C4-C5 74°; C11-C12-S13-H29 -176°; O1-C2-C14-C15 21° | 0.93 |
| 5 | O1-C2-N3-C4 -12°; C2-N3-C4-C5 155°; C11-C12-S13-H29 35°; O1-C2-C14-C15 150° | 1.44 |

O=C(N[C@H]1CCc2n[nH]cc2[C@@H]1S)c1ccnnc1:

| conformer | shape | ΔE (kcal/mol) |
| --- | --- | --- |
| 1 | O1-C2-N3-C4 -3°; C2-N3-C4-C5 161°; C11-C12-S13-H29 173°; O1-C2-C14-C15 -19° | 0.00 |
| 2 | O1-C2-N3-C4 -10°; C2-N3-C4-C5 74°; C11-C12-S13-H29 -65°; O1-C2-C14-C15 -12° | 0.47 |
| 3 | O1-C2-N3-C4 -5°; C2-N3-C4-C5 161°; C11-C12-S13-H29 172°; O1-C2-C14-C15 -158° | 0.56 |
| 4 | O1-C2-N3-C4 -2°; C2-N3-C4-C5 161°; C11-C12-S13-H29 172°; O1-C2-C14-C15 155° | 0.60 |
| 5 | O1-C2-N3-C4 6°; C2-N3-C4-C5 -64°; C11-C12-S13-H29 -48°; O1-C2-C14-C15 -22° | 1.00 |

O=C(F)c1cc(S(=O)(=O)c2cnccn2)ccn1:

| conformer | shape | ΔE (kcal/mol) |
| --- | --- | --- |
| 1 | O1-C2-C4-C5 -1°; C5-C6-S7-O8 -23°; C6-S7-C10-C11 -122° | 0.00 |
| 2 | O1-C2-C4-C5 -2°; C5-C6-S7-O8 -30°; C6-S7-C10-C11 124° | 0.11 |

O=C(O)N(CCl)Oc1ccccc1:

| conformer | shape | ΔE (kcal/mol) |
| --- | --- | --- |
| 1 | O1-C2-O3-H14 0°; O1-C2-N4-C5 -23°; C2-N4-C5-Cl6 -75°; C2-N4-O7-C8 -113°; N4-O7-C8-C9 4° | 0.00 |
| 2 | O1-C2-O3-H14 0°; O1-C2-N4-C5 -24°; C2-N4-C5-Cl6 -74°; C2-N4-O7-C8 -107°; N4-O7-C8-C9 -176° | 0.00 |
| 3 | O1-C2-O3-H14 174°; O1-C2-N4-C5 -33°; C2-N4-C5-Cl6 -71°; C2-N4-O7-C8 -128°; N4-O7-C8-C9 -166° | 0.41 |
| 4 | O1-C2-O3-H14 -1°; O1-C2-N4-C5 155°; C2-N4-C5-Cl6 -69°; C2-N4-O7-C8 -101°; N4-O7-C8-C9 -176° | 0.97 |
| 5 | O1-C2-O3-H14 174°; O1-C2-N4-C5 -31°; C2-N4-C5-Cl6 142°; C2-N4-O7-C8 -113°; N4-O7-C8-C9 -171° | 2.24 |